# Bond dissociation enthalpies (calculated, gas phase, 298.15 K, ±0.017 eV)

## BrC1=CC1

bond: radicals formed, bond dissociation enthalpy (eV)
C-Br: [Br] + [C]1=CC1, 3.353
C-H: BrC1=C[CH]1 + [H], 4.335
C-H: BrC1=[C]C1 + [H], 4.820

## C#CC1=CC1

C-H: C#CC1=C[CH]1 + [H], 4.308
C-H: C#CC1=[C]C1 + [H], 4.703
C-H: [C]#CC1=CC1 + [H], 5.660
C-C: [C]#C + [C]1=CC1, 5.952